# Bonds broken and formed (computed, isolated molecules, 298.15 K, bond dissociation enthalpies in kcal/mol, ±0.5 kcal/mol)

C#Cc1cccc(C)c1Cl + [H][H] (hydrogen) → Cc1ccccc1Cl + C#C (acetylene): ΔH -3.3 kcal/mol
  broken: C-C in C#Cc1cccc(C)c1Cl 140.0, H-H in [H][H] (hydrogen) 104.1
  formed: C-H in Cc1ccccc1Cl 114.2, C-H in C#C (acetylene) 133.2